Enthalpies of homolysis, calculated (gas phase, 298.15 K, some bonds left out, ±0.5 kcal/mol)

CCOC(=O)C(C)N

bond	radicals formed	enthalpy of homolysis (kcal/mol)
C-H	[CH2]COC(=O)C(C)N + hydrogen atom ([H])	102.8
C-H	[CH2]C(N)C(=O)OCC + hydrogen atom ([H])	102.3
N-H	CCOC(=O)C(C)[NH] + hydrogen atom ([H])	101.1
C-O	CC[O] + CC(N)[C]=O	99.4
C-H	C[CH]OC(=O)C(C)N + hydrogen atom ([H])	97.8
C-C	methyl radical ([CH3]) + [CH2]OC(=O)C(C)N	90.3
C-C	CCO[C]=O + C[CH]N	86.0
C-N	C[CH]C(=O)OCC + amino radical ([NH2])	79.8
C-H	CCOC(=O)[C](C)N + hydrogen atom ([H])	79.2
C-C	CCOC(=O)[CH]N + methyl radical ([CH3])	71.3

C#CCC(=S)OC

bond	radicals formed	enthalpy of homolysis (kcal/mol)
C-H	[C]#CCC(=S)OC + hydrogen atom ([H])	133.6
C-C	[C]#C + [CH2]C(=S)OC	111.9
C-H	C#CCC(=S)O[CH2] + hydrogen atom ([H])	99.5
C-O	C#CC[C]=S + methoxy radical (C[O])	96.4
C-H	C#C[CH]C(=S)OC + hydrogen atom ([H])	80.7
C-C	C#C[CH2] + CO[C]=S	76.1
C-O	C#CCC([O])=S + methyl radical ([CH3])	61.3

NC(=O)c1ncns1

bond	radicals formed	enthalpy of homolysis (kcal/mol)
N-H	[NH]C(=O)c1ncns1 + hydrogen atom ([H])	117.2
C-H	NC(=O)c1n[c]ns1 + hydrogen atom ([H])	114.1
C-N	amino radical ([NH2]) + O=[C]c1ncns1	105.0
C-C	N[C]=O + [c]1ncns1	102.7

NCc1ccc(F)[nH]1

bond	radicals formed	enthalpy of homolysis (kcal/mol)
C-F	NCc1cc[c][nH]1 + fluorine atom ([F])	129.0
C-H	NCc1c[c]c(F)[nH]1 + hydrogen atom ([H])	121.0
C-H	NCc1[c]cc(F)[nH]1 + hydrogen atom ([H])	119.3
C-C	[CH2]N + Fc1cc[c][nH]1	105.4
N-H	[NH]Cc1ccc(F)[nH]1 + hydrogen atom ([H])	100.6
N-H	NCC1=CC=C(F)[N]1 + hydrogen atom ([H])	84.6
C-H	N[CH]c1ccc(F)[nH]1 + hydrogen atom ([H])	83.0
C-N	amino radical ([NH2]) + [CH2]c1ccc(F)[nH]1	72.0